**Computed bond dissociation enthalpies (gas phase, 298.15 K, machine-learned potential, ±0.5 kcal/mol)**

COc1ccc(C)cn1

bond: radicals formed, bond dissociation enthalpy (kcal/mol)
C-H: COc1[c]cc(C)cn1 + [H], 114.3
C-H: COc1c[c]c(C)cn1 + [H], 112.0
C-H: COc1ccc(C)[c]n1 + [H], 107.9
C-C: COc1cc[c]cn1 + [CH3], 104.9
C-O: C[O] + Cc1cc[c]nc1, 104.2
C-H: [CH2]Oc1ccc(C)cn1 + [H], 98.2
C-H: [CH2]c1ccc(OC)nc1 + [H], 89.7
C-O: [CH3] + Cc1ccc([O])nc1, 71.7

COc1ccc(C2CC2)cn1

C-H: COc1[c]cc(C2CC2)cn1 + [H], 114.3
C-C: COc1cc[c]cn1 + [CH]1CC1, 114.1
C-H: COc1c[c]c(C2CC2)cn1 + [H], 111.8
C-H: COc1ccc(C2[CH]C2)cn1 + [H], 108.2
C-H: COc1ccc(C2CC2)[c]n1 + [H], 107.3
C-O: C[O] + [c]1ccc(C2CC2)cn1, 104.2
C-H: [CH2]Oc1ccc(C2CC2)cn1 + [H], 98.2
C-H: COc1ccc([C]2CC2)cn1 + [H], 97.9
C-O: [CH3] + [O]c1ccc(C2CC2)cn1, 70.2

COc1ccc(CN)cn1

C-H: COc1[c]cc(CN)cn1 + [H], 114.3
C-H: COc1c[c]c(CN)cn1 + [H], 112.4
C-H: COc1ccc(CN)[c]n1 + [H], 107.9
C-O: C[O] + NCc1cc[c]nc1, 104.4
N-H: COc1ccc(C[NH])cn1 + [H], 100.4
C-H: [CH2]Oc1ccc(CN)cn1 + [H], 98.2
C-C: COc1cc[c]cn1 + [CH2]N, 97.2
C-H: COc1ccc([CH]N)cn1 + [H], 81.8
C-N: [CH2]c1ccc(OC)nc1 + [NH2], 73.5
C-O: [CH3] + NCc1ccc([O])nc1, 72.1

COc1ccc(CN)nc1

C-H: COc1c[c]c(CN)nc1 + [H], 112.3
C-H: COc1[c]cc(CN)nc1 + [H], 111.9
C-H: COc1[c]nc(CN)cc1 + [H], 105.8
C-O: C[O] + NCc1cc[c]cn1, 101.6
N-H: COc1ccc(C[NH])nc1 + [H], 99.8
C-H: [CH2]Oc1ccc(CN)nc1 + [H], 98.0
C-C: COc1cc[c]nc1 + [CH2]N, 92.8
C-H: COc1ccc([CH]N)nc1 + [H], 77.6
C-N: [CH2]c1ccc(OC)cn1 + [NH2], 74.4
C-O: [CH3] + NCc1ccc([O])cn1, 64.4

COc1ccc(CO)nc1

C-H: COc1c[c]c(CO)nc1 + [H], 112.9
C-H: COc1[c]cc(CO)nc1 + [H], 112.6
C-H: COc1[c]nc(CO)cc1 + [H], 107.1
O-H: COc1ccc(C[O])nc1 + [H], 106.3
C-O: C[O] + OCc1cc[c]cn1, 102.1
C-C: COc1cc[c]nc1 + [CH2]O, 98.3
C-H: [CH2]Oc1ccc(CO)nc1 + [H], 98.1
C-O: [CH2]c1ccc(OC)cn1 + [OH], 84.2
C-H: COc1ccc([CH]O)nc1 + [H], 80.1
C-O: [CH3] + [O]c1ccc(CO)nc1, 65.3

COc1ccc(Cc2ccccc2)nc1

C-H: COc1ccc(Cc2cc[c]cc2)nc1 + [H], 112.8
C-H: COc1c[c]c(Cc2ccccc2)nc1 + [H], 112.6
C-H: COc1ccc(Cc2[c]cccc2)nc1 + [H], 112.5
C-H: COc1ccc(Cc2c[c]ccc2)nc1 + [H], 112.4
C-H: COc1[c]cc(Cc2ccccc2)nc1 + [H], 112.1
C-H: COc1[c]nc(Cc2ccccc2)cc1 + [H], 105.6
C-O: C[O] + [c]1ccc(Cc2ccccc2)nc1, 101.5
C-H: [CH2]Oc1ccc(Cc2ccccc2)nc1 + [H], 97.9
C-C: [CH2]c1ccc(OC)cn1 + [c]1ccccc1, 91.3
C-C: COc1cc[c]nc1 + [CH2]c1ccccc1, 87.8
C-H: COc1ccc([CH]c2ccccc2)nc1 + [H], 81.5
C-O: [CH3] + [O]c1ccc(Cc2ccccc2)nc1, 64.3

COc1ccc(Cl)cn1

C-H: COc1[c]cc(Cl)cn1 + [H], 114.6
C-H: COc1c[c]c(Cl)cn1 + [H], 114.2
C-H: COc1ccc(Cl)[c]n1 + [H], 109.3
C-O: C[O] + Clc1cc[c]nc1, 104.9
C-H: [CH2]Oc1ccc(Cl)cn1 + [H], 98.6
C-Cl: COc1cc[c]cn1 + [Cl], 97.4
C-O: [CH3] + [O]c1ccc(Cl)cn1, 72.3

COc1ccc(F)nc1

C-F: COc1cc[c]nc1 + [F], 126.1
C-H: COc1c[c]c(F)nc1 + [H], 114.6
C-H: COc1[c]cc(F)nc1 + [H], 113.3
C-H: COc1[c]nc(F)cc1 + [H], 107.5
C-O: C[O] + Fc1cc[c]cn1, 102.0
C-H: [CH2]Oc1ccc(F)nc1 + [H], 98.1
C-O: [CH3] + [O]c1ccc(F)nc1, 65.1